# Electron affinities of radicals (computed, isolated molecules, 298.15 K, ±0.6 kcal/mol)

{"radical": "[C]#CC(NC)OC(=O)c1conn1", "anion": "[C-]#CC(NC)OC(=O)c1conn1", "electron_affinity_kcal_per_mol": 85.8}